Distorted molecules, calculated positions (Å) and forces (eV/Å, ±0.009). Atoms in the order of the SMILES, hydrogens last

## C#CC[C@@H]1CC[C@H](C(F)(F)F)C1

Energy above the relaxed shape: 0.702 eV

23
positions, forces
C 0.487 -3.987 -0.003 0.000 0.003 0.002
C -0.273 -3.053 -0.039 -0.029 0.034 -0.004
C -1.162 -1.892 -0.067 0.028 -0.014 0.020
C -0.511 -0.646 0.527 0.016 -0.026 -0.031
C -1.401 0.592 0.491 -0.023 0.020 0.037
C -0.432 1.731 0.806 0.021 -0.012 -0.043
C 0.913 1.295 0.175 0.521 -0.049 0.584
C 1.283 2.154 -1.002 5.324 -0.484 5.867
F 2.403 1.724 -1.599 1.136 -0.261 0.058
F 0.437 2.169 -1.826 -7.485 0.066 -7.213
F 1.493 3.428 -0.641 0.597 0.798 0.667
C 0.734 -0.181 -0.230 -0.005 0.036 -0.006
H 1.150 -4.815 0.024 0.012 -0.022 0.000
H -2.076 -2.128 0.480 -0.014 -0.007 0.002
H -1.452 -1.687 -1.100 -0.002 0.005 -0.010
H -0.239 -0.857 1.565 0.000 0.008 0.000
H -1.808 0.711 -0.516 -0.010 -0.009 -0.005
H -2.237 0.543 1.188 0.002 -0.005 -0.014
H -0.306 1.826 1.883 -0.010 0.010 0.000
H -0.770 2.696 0.434 -0.010 0.008 0.011
H 1.730 1.409 0.886 -0.057 -0.081 0.082
H 1.613 -0.784 -0.020 -0.001 0.006 -0.004
H 0.539 -0.253 -1.303 -0.008 -0.023 -0.003

Bond to hydrogen, length, relaxed length, force on H away from its neighbour:
C1–H13 1.061 1.061 0.025
C3–H14 1.091 1.091 0.014
C3–H15 1.092 1.092 0.011
C4–H16 1.094 1.094 -0.002
C5–H17 1.093 1.093 0.007
C5–H18 1.090 1.090 -0.010
C6–H19 1.088 1.088 0.000
C6–H20 1.088 1.088 0.006
C7–H21 1.089 1.089 0.002
C12–H22 1.086 1.086 -0.005
C12–H23 1.093 1.093 0.006

## O=C(O)[C@@H](Cc1ccccc1)c1ccncc1

Energy above the relaxed shape: 2.603 eV

30
positions, forces
O -1.404 -0.198 3.376 -0.353 -0.098 -0.227
C -1.512 -0.936 2.435 0.898 -1.171 -0.509
O -1.944 -2.232 2.538 0.966 1.636 -4.596
C -0.985 -0.657 1.000 -0.799 1.745 2.188
C -1.254 0.862 0.777 1.668 0.364 -0.817
C -0.799 1.287 -0.612 -6.884 -3.169 -0.064
C -1.764 1.009 -1.688 0.800 0.956 1.830
C -1.392 1.312 -2.945 -2.878 -0.266 -3.027
C -0.109 1.791 -3.281 -0.306 -0.256 -0.537
C 0.867 1.959 -2.380 -8.546 -3.298 5.305
C 0.376 1.620 -0.957 8.407 3.288 -2.659
C 0.470 -0.995 0.930 -0.018 -1.809 -2.899
C 0.943 -1.734 -0.258 -0.033 1.747 2.406
C 2.308 -1.939 -0.384 -2.165 1.615 4.122
N 3.200 -1.631 0.603 0.246 0.747 -0.399
C 2.788 -0.933 1.667 -2.613 -1.202 -1.750
C 1.384 -0.633 1.857 2.184 0.846 2.233
H -2.123 -2.405 3.395 -0.973 -0.809 4.551
H -1.576 -1.186 0.300 -0.366 -0.875 -0.688
H -0.591 1.437 1.412 -0.306 -0.068 0.818
H -2.301 1.101 0.968 0.136 0.031 -0.050
H -2.771 0.730 -1.396 0.113 -0.133 -0.310
H -2.241 1.212 -3.811 2.388 0.213 2.063
H 0.101 1.983 -4.284 0.121 0.315 -1.563
H 1.757 2.233 -2.533 6.631 2.096 -1.179
H 1.197 1.808 -0.230 -0.848 -0.337 -0.124
H 0.220 -2.079 -0.974 0.005 0.030 -0.295
H 2.590 -2.433 -1.197 1.888 -1.952 -3.074
H 3.510 -0.687 2.399 0.587 0.213 0.612
H 1.117 -0.144 2.838 0.051 -0.399 -1.361

Bond to hydrogen, length, relaxed length, force on H away from its neighbour:
O3–H18 0.892 0.966 4.722
C4–H19 1.058 1.091 1.097
C5–H20 1.083 1.090 0.256
C5–H21 1.091 1.091 -0.133
C7–H22 1.085 1.084 -0.154
C8–H23 1.217 1.081 -3.152
C9–H24 1.043 1.080 1.586
C10–H25 0.944 1.080 7.053
C11–H26 1.113 1.082 -0.764
C13–H27 1.074 1.082 0.184
C14–H28 0.992 1.082 4.027
C16–H29 1.057 1.083 0.874
C17–H30 1.128 1.082 -1.368

## CC(=O)Nc1cc(Br)no1

Energy above the relaxed shape: 0.558 eV

15
positions, forces
C 1.209 1.851 -1.746 -1.739 1.447 -0.183
C 0.750 1.141 -0.531 0.380 -0.362 0.095
O 1.077 1.456 0.589 -0.230 0.156 0.208
N 0.036 0.001 -0.793 -0.625 -0.497 3.774
C -0.544 -0.764 0.249 1.319 0.553 1.778
C -0.470 -0.749 1.677 -1.499 -0.990 -4.807
C -1.287 -1.888 1.906 0.952 0.208 2.089
Br -1.611 -2.411 3.650 -0.312 -0.395 0.492
N -1.682 -2.632 0.922 0.313 1.548 -0.810
O -1.207 -1.814 -0.176 -0.461 -1.060 -1.116
H 0.708 1.566 -2.655 -0.181 -0.366 -0.265
H 1.021 2.926 -1.628 0.216 -0.304 0.138
H 2.228 1.695 -1.846 2.002 -0.211 -0.234
H -0.244 -0.240 -1.678 -0.630 -0.478 -2.338
H -0.063 0.026 2.233 0.498 0.752 1.180

Bond to hydrogen, length, relaxed length, force on H away from its neighbour:
C1–H11 1.076 1.089 0.405
C1–H12 1.098 1.086 -0.320
C1–H13 1.036 1.088 2.024
N4–H14 0.959 1.004 2.462
C6–H15 1.037 1.070 1.390